## Geometry and vibrations, computed (isolated molecules, Å, at the energy minimum)

### C=C[C@@H](N/C=C/C(=O)OC)C(C)C, C10H17NO2

30
C=C[C@@H](N/C=C/C(=O)OC)C(C)C C10H17NO2
C -0.0009 -2.5471 -0.7801
C 1.0499 -1.8090 -0.4342
C 1.0160 -0.5978 0.4629
N -0.3124 -0.2306 0.8920
C -1.1920 0.4528 0.1219
C -0.9889 0.9142 -1.1305
C -2.0606 1.6695 -1.7646
O -3.1451 1.9264 -1.2878
O -1.7020 2.0716 -3.0054
C -2.7087 2.8130 -3.6938
C 1.9504 -0.7771 1.6728
C 1.4567 -1.8492 2.6388
C 2.1839 0.5454 2.3915
H 0.1118 -3.4020 -1.4305
H -0.9970 -2.3049 -0.4365
H 2.0340 -2.0654 -0.8133
H 1.4049 0.2501 -0.1121
H -0.6514 -0.6122 1.7543
H -2.1510 0.6515 0.5842
H -0.0858 0.7374 -1.6921
H -2.9865 3.6979 -3.1270
H -3.5949 2.2018 -3.8468
H -2.2684 3.0905 -4.6451
H 2.9035 -1.1155 1.2574
H 1.2258 -2.7806 2.1238
H 2.2169 -2.0530 3.3917
H 0.5641 -1.5239 3.1780
H 1.2504 0.9396 2.7934
H 2.5993 1.2932 1.7162
H 2.8780 0.4134 3.2208

Vibrational wavenumbers, cm⁻¹: 30, 45, 69, 86, 91, 105, 153, 177, 183, 204, 221, 237, 242, 264, 308, 333, 346, 416, 429, 459, 516, 584, 618, 680, 748, 762, 817, 859, 915, 936, 946, 969, 980, 990, 1004, 1015, 1028, 1065, 1075, 1141, 1184, 1186, 1195, 1216, 1223, 1258, 1298, 1320, 1332, 1356, 1371, 1394, 1396, 1410, 1427, 1447, 1479, 1493, 1495, 1502, 1510, 1512, 1517, 1546, 1679, 1698, 1758, 3010, 3027, 3035, 3036, 3061, 3098, 3113, 3115, 3124, 3140, 3142, 3156, 3170, 3184, 3226, 3245, 3671
Zero-point energy: 162.7 kcal/mol
Entropy at 298.15 K (vibrations below 60 cm^-1 counted as 60): 521.7 J/(mol K)
Rotational constants (GHz): 1.603, 0.327, 0.306

### C=C[C@@H](N/C=C\C(=O)OC)C(C)C, C10H17NO2

30
C=C[C@@H](N/C=C\C(=O)OC)C(C)C C10H17NO2
C 0.3800 -2.6232 -2.2829
C 0.3732 -1.3412 -1.9249
C -0.6272 -0.7397 -0.9786
N 0.0408 -0.2520 0.2167
C 0.4748 -1.0659 1.1926
C 1.2245 -0.6965 2.2672
C 1.6672 0.6661 2.4260
O 1.4299 1.5871 1.6553
O 2.3982 0.8474 3.5443
C 2.8673 2.1816 3.7365
C -1.4299 0.4035 -1.6102
C -2.1179 -0.0579 -2.8884
C -2.4551 0.9587 -0.6284
H 1.1314 -3.0213 -2.9491
H -0.3733 -3.3089 -1.9159
H 1.1390 -0.6661 -2.2941
H -1.3302 -1.5232 -0.6742
H 0.3735 0.7034 0.2667
H 0.1710 -2.1015 1.0917
H 1.4957 -1.4258 3.0110
H 3.4107 2.1658 4.6746
H 2.0338 2.8774 3.7885
H 3.5228 2.4771 2.9209
H -0.7173 1.1967 -1.8642
H -1.4065 -0.4093 -3.6329
H -2.6938 0.7588 -3.3220
H -2.8083 -0.8761 -2.6727
H -3.0106 1.7777 -1.0840
H -1.9925 1.3264 0.2850
H -3.1710 0.1809 -0.3544

Vibrational wavenumbers, cm⁻¹: 16, 36, 60, 76, 88, 104, 148, 181, 190, 200, 229, 246, 278, 328, 342, 382, 393, 413, 425, 454, 518, 606, 679, 698, 736, 778, 802, 871, 916, 937, 941, 947, 976, 990, 1000, 1018, 1058, 1090, 1118, 1166, 1185, 1190, 1196, 1207, 1220, 1262, 1280, 1308, 1321, 1343, 1359, 1383, 1408, 1415, 1427, 1462, 1472, 1494, 1496, 1497, 1509, 1511, 1518, 1524, 1669, 1691, 1720, 3002, 3018, 3032, 3035, 3060, 3103, 3108, 3128, 3129, 3138, 3139, 3148, 3170, 3172, 3235, 3245, 3512
Zero-point energy: 162.8 kcal/mol
Entropy at 298.15 K (vibrations below 60 cm^-1 counted as 60): 518.1 J/(mol K)
Rotational constants (GHz): 1.466, 0.353, 0.310

### C=C[C@@H](CCl)OC(=O)CCF, C7H10ClFO2

21
C=C[C@@H](CCl)OC(=O)CCF C7H10ClFO2
C 1.0208 -2.6526 1.0913
C -0.1389 -2.0557 0.8281
C -0.3953 -1.3108 -0.4439
C -1.5941 -1.8745 -1.1714
Cl -1.8290 -1.0821 -2.7472
O -0.7152 0.0610 -0.1426
C 0.3275 0.9094 -0.0891
O 1.4728 0.5872 -0.2747
C -0.1324 2.3048 0.2229
C 1.0352 3.2619 0.2640
F 0.5581 4.5280 0.5710
H 1.1791 -3.1905 2.0144
H 1.8417 -2.6069 0.3887
H -0.9539 -2.0839 1.5426
H 0.4860 -1.3350 -1.0817
H -1.4461 -2.9340 -1.3571
H -2.5018 -1.7253 -0.5927
H -0.8567 2.6101 -0.5317
H -0.6543 2.2976 1.1797
H 1.7557 2.9769 1.0270
H 1.5409 3.3145 -0.6974

Vibrational wavenumbers, cm⁻¹: 28, 49, 52, 66, 93, 116, 131, 177, 247, 284, 340, 353, 416, 433, 529, 589, 678, 732, 795, 808, 850, 938, 965, 974, 1012, 1040, 1064, 1100, 1106, 1119, 1162, 1216, 1234, 1236, 1281, 1316, 1320, 1351, 1360, 1384, 1445, 1468, 1477, 1480, 1528, 1695, 1792, 3070, 3084, 3092, 3109, 3113, 3144, 3150, 3160, 3163, 3246
Zero-point energy: 103.2 kcal/mol
Entropy at 298.15 K (vibrations below 60 cm^-1 counted as 60): 475.3 J/(mol K)
Rotational constants (GHz): 1.234, 0.473, 0.370